# Conformers (calculated, isolated molecules, atoms numbered as in the SMILES, hydrogens last, machine-learned potential, ±0.4 kJ/mol)

## CO/C(CC(C)(C)C)=N/Cc1ccc(OC)cc1

{"conformer": "1", "shape": "C1-O2-C3-C4 -180°; O2-C3-C4-C5 61°; C3-C4-C5-C6 163°; C3-N9-C10-C11 81°; N9-C10-C11-C12 47°", "relative_energy_kj_per_mol": 0.00}
{"conformer": "2", "shape": "C1-O2-C3-C4 -178°; O2-C3-C4-C5 85°; C3-C4-C5-C6 65°; C3-N9-C10-C11 128°; N9-C10-C11-C12 -141°", "relative_energy_kj_per_mol": 0.13}
{"conformer": "3", "shape": "C1-O2-C3-C4 180°; O2-C3-C4-C5 79°; C3-C4-C5-C6 179°; C3-N9-C10-C11 -80°; N9-C10-C11-C12 143°", "relative_energy_kj_per_mol": 2.51}
{"conformer": "4", "shape": "C1-O2-C3-C4 180°; O2-C3-C4-C5 -83°; C3-C4-C5-C6 178°; C3-N9-C10-C11 100°; N9-C10-C11-C12 59°", "relative_energy_kj_per_mol": 2.89}
{"conformer": "5", "shape": "C1-O2-C3-C4 -179°; O2-C3-C4-C5 80°; C3-C4-C5-C6 -180°; C3-N9-C10-C11 175°; N9-C10-C11-C12 -160°", "relative_energy_kj_per_mol": 3.98}

## CO/C(CC(C)(C)C)=N\Cc1ccc(OC)cc1

{"conformer": "1", "shape": "C1-O2-C3-C4 6°; O2-C3-C4-C5 -180°; C3-C4-C5-C6 -63°; C3-N9-C10-C11 175°; N9-C10-C11-C12 -171°", "relative_energy_kj_per_mol": 0.00}
{"conformer": "2", "shape": "C1-O2-C3-C4 21°; O2-C3-C4-C5 94°; C3-C4-C5-C6 63°; C3-N9-C10-C11 175°; N9-C10-C11-C12 -162°", "relative_energy_kj_per_mol": 0.52}
{"conformer": "3", "shape": "C1-O2-C3-C4 34°; O2-C3-C4-C5 86°; C3-C4-C5-C6 60°; C3-N9-C10-C11 79°; N9-C10-C11-C12 65°", "relative_energy_kj_per_mol": 1.04}
{"conformer": "4", "shape": "C1-O2-C3-C4 -5°; O2-C3-C4-C5 -175°; C3-C4-C5-C6 -63°; C3-N9-C10-C11 87°; N9-C10-C11-C12 71°", "relative_energy_kj_per_mol": 1.39}

## CN[C@@H]1c2[nH]nnc2[C@@H]([N+](=O)[O-])C[C@@H]1Oc1ccccc1

{"conformer": "1", "shape": "C1-N2-C3-C4 -174°; C8-C9-N10-O11 -125°; C13-C14-O15-C16 73°; C14-O15-C16-C17 -169°", "relative_energy_kj_per_mol": 0.00}
{"conformer": "2", "shape": "C1-N2-C3-C4 -71°; C8-C9-N10-O11 -133°; C13-C14-O15-C16 80°; C14-O15-C16-C17 3°", "relative_energy_kj_per_mol": 1.15}
{"conformer": "3", "shape": "C1-N2-C3-C4 -73°; C8-C9-N10-O11 -143°; C13-C14-O15-C16 168°; C14-O15-C16-C17 -15°", "relative_energy_kj_per_mol": 3.79}

## CN[C@@H]1c2[nH]nnc2[C@@H]([N+](=O)[O-])C[C@H]1Oc1ccccc1

{"conformer": "1", "shape": "C1-N2-C3-C4 72°; C8-C9-N10-O11 48°; C13-C14-O15-C16 -80°; C14-O15-C16-C17 -1°", "relative_energy_kj_per_mol": 0.00}
{"conformer": "2", "shape": "C1-N2-C3-C4 -172°; C8-C9-N10-O11 -2°; C13-C14-O15-C16 -170°; C14-O15-C16-C17 22°", "relative_energy_kj_per_mol": 5.48}
{"conformer": "3", "shape": "C1-N2-C3-C4 68°; C8-C9-N10-O11 51°; C13-C14-O15-C16 -152°; C14-O15-C16-C17 53°", "relative_energy_kj_per_mol": 7.18}
{"conformer": "4", "shape": "C1-N2-C3-C4 -91°; C8-C9-N10-O11 -132°; C13-C14-O15-C16 -79°; C14-O15-C16-C17 178°", "relative_energy_kj_per_mol": 10.28}